## Enthalpies of isomers, computed (isolated molecules, 298.15 K)

### C6H5FN2O2 (±0.5 kcal/mol)

isomer: relative enthalpy (kcal/mol)
- COC(=O)c1cnc(F)cn1: 0.0
- CC(=O)Oc1ccc(F)nn1: 14.3

### C4H10N2O (±0.17 kcal/mol)

- NC/C=C(\O)CN: 0.0
- NC/C=C(/O)CN: 4.6

### C14H20N4O (±0.3 kcal/mol)

- NC(=O)[C@H]1CCC[C@H](/N=N/c2ccccc2)NCC1: 0.0
- NC(=O)[C@H]1CCC[C@@H](/N=N/c2ccccc2)NCC1: 1.5

### C10H14 (±0.2 kcal/mol)

- C#C[C@H]1CCC[C@@H]1C1CC1: 0.0
- C#C[C@H]1CCC[C@H]1C1CC1: 0.0

### C11H14N2O4 (±0.7 kcal/mol)

- O=C(O)c1ccnnc1CO[C@H]1CCCOC1: 0.0
- CC(C)(C)Oc1c(CO)oc2cc(O)nnc12: 7.6
- CCOCc1ncc(C(=O)OC)cc1/C=N/O: 14.9
- CC(=O)[C@]1(N)C[C@@H]1Cc1ccc(/C(O)=N/O)o1: 28.8

### C5H7Cl (±0.3 kcal/mol)

- C[C@H]1C=C(Cl)C1: 0.0
- ClC[C@H]1C=CC1: 3.4
- C=C[C@H]1C[C@@H]1Cl: 3.8
- CC=C=CCCl: 5.8

### C13H24ClN3Si (±0.3 kcal/mol)

- CC[C@H](N)[C@@](C)(C[Si](C)(C)C)c1nnccc1Cl: 0.0
- CC[C@H](N)[C@](C)(C[Si](C)(C)C)c1nnccc1Cl: 0.4

### C10H11FO (±0.2 kcal/mol)

- F[C@H]1CO[C@H](c2ccccc2)C1: 0.0
- F[C@H]1CO[C@@H](c2ccccc2)C1: 0.8